Electron affinities of radicals, computed (isolated molecules, 298.15 K, ±0.5 kcal/mol):

radical: anion | electron affinity (kcal/mol)
[C]#CC1NC(=O)C1[SiH3]: [C-]#CC1NC(=O)C1[SiH3] | 84.1
C#CC1[N]C(=O)C1[SiH3]: C#CC1[N-]C(=O)C1[SiH3] | 75.1
C#CC1NC(=O)[C]1[SiH3]: C#CC1NC(=O)[C-]1[SiH3] | 57.1